# Conformers, computed (gas phase, atoms numbered as in the SMILES, hydrogens last, ±0.004 eV)

## C=C[C@@H](N/C=C\c1ccc(Cl)cc1)P(C)C

| conformer | shape | relative energy (eV) |
| --- | --- | --- |
| 1 | C1-C2-C3-N4 138°; C2-C3-N4-C5 -63°; C3-N4-C5-C6 -157°; C5-C6-C7-C8 151°; C2-C3-P14-C15 65° | 0.000 |
| 2 | C1-C2-C3-N4 -9°; C2-C3-N4-C5 -71°; C3-N4-C5-C6 155°; C5-C6-C7-C8 -149°; C2-C3-P14-C15 55° | 0.001 |
| 3 | C1-C2-C3-N4 124°; C2-C3-N4-C5 -64°; C3-N4-C5-C6 157°; C5-C6-C7-C8 -151°; C2-C3-P14-C15 63° | 0.015 |
| 4 | C1-C2-C3-N4 134°; C2-C3-N4-C5 -63°; C3-N4-C5-C6 -155°; C5-C6-C7-C8 149°; C2-C3-P14-C15 -67° | 0.064 |

## C=C[C@@H](N/C=C/c1ccc(Cl)cc1)c1cccs1

| conformer | shape | relative energy (eV) |
| --- | --- | --- |
| 1 | C1-C2-C3-N4 118°; C2-C3-N4-C5 -164°; C3-N4-C5-C6 -13°; C5-C6-C7-C8 22°; C2-C3-C14-C15 87° | 0.000 |
| 2 | C1-C2-C3-N4 -6°; C2-C3-N4-C5 -84°; C3-N4-C5-C6 18°; C5-C6-C7-C8 18°; C2-C3-C14-C15 -34° | 0.005 |
| 3 | C1-C2-C3-N4 118°; C2-C3-N4-C5 -176°; C3-N4-C5-C6 143°; C5-C6-C7-C8 159°; C2-C3-C14-C15 104° | 0.031 |
| 4 | C1-C2-C3-N4 -135°; C2-C3-N4-C5 58°; C3-N4-C5-C6 153°; C5-C6-C7-C8 18°; C2-C3-C14-C15 99° | 0.069 |
| 5 | C1-C2-C3-N4 122°; C2-C3-N4-C5 61°; C3-N4-C5-C6 -144°; C5-C6-C7-C8 -160°; C2-C3-C14-C15 -156° | 0.078 |

## C=C[C@@H](N/C=C/c1ccc(F)cc1)C(=O)OC

| conformer | shape | relative energy (eV) |
| --- | --- | --- |
| 1 | C1-C2-C3-N4 130°; C2-C3-N4-C5 -86°; C3-N4-C5-C6 15°; C5-C6-C7-C8 20°; C2-C3-C14-O15 -120° | 0.000 |
| 2 | C1-C2-C3-N4 -113°; C2-C3-N4-C5 -172°; C3-N4-C5-C6 12°; C5-C6-C7-C8 -22°; C2-C3-C14-O15 -84° | 0.014 |
| 3 | C1-C2-C3-N4 127°; C2-C3-N4-C5 -179°; C3-N4-C5-C6 16°; C5-C6-C7-C8 20°; C2-C3-C14-O15 -79° | 0.040 |
| 4 | C1-C2-C3-N4 11°; C2-C3-N4-C5 79°; C3-N4-C5-C6 -18°; C5-C6-C7-C8 165°; C2-C3-C14-O15 9° | 0.088 |
| 5 | C1-C2-C3-N4 131°; C2-C3-N4-C5 -80°; C3-N4-C5-C6 12°; C5-C6-C7-C8 161°; C2-C3-C14-O15 36° | 0.121 |

## C=C[C@@H](N/C=C\c1ccc(F)cc1)C(=O)OC

| conformer | shape | relative energy (eV) |
| --- | --- | --- |
| 1 | C1-C2-C3-N4 -8°; C2-C3-N4-C5 -65°; C3-N4-C5-C6 159°; C5-C6-C7-C8 -149°; C2-C3-C14-O15 -105° | 0.000 |
| 2 | C1-C2-C3-N4 125°; C2-C3-N4-C5 -56°; C3-N4-C5-C6 157°; C5-C6-C7-C8 -149°; C2-C3-C14-O15 -94° | 0.024 |
| 3 | C1-C2-C3-N4 -3°; C2-C3-N4-C5 -82°; C3-N4-C5-C6 -161°; C5-C6-C7-C8 150°; C2-C3-C14-O15 56° | 0.079 |
| 4 | C1-C2-C3-N4 16°; C2-C3-N4-C5 73°; C3-N4-C5-C6 151°; C5-C6-C7-C8 34°; C2-C3-C14-O15 0° | 0.091 |
| 5 | C1-C2-C3-N4 118°; C2-C3-N4-C5 -66°; C3-N4-C5-C6 -153°; C5-C6-C7-C8 147°; C2-C3-C14-O15 20° | 0.096 |

## C=C[C@@H](N/C=C/c1ccc(F)cc1)C(F)(F)F

| conformer | shape | relative energy (eV) |
| --- | --- | --- |
| 1 | C1-C2-C3-N4 13°; C2-C3-N4-C5 -156°; C3-N4-C5-C6 -148°; C5-C6-C7-C8 23°; C2-C3-C14-F15 175° | 0.000 |
| 2 | C1-C2-C3-N4 15°; C2-C3-N4-C5 -150°; C3-N4-C5-C6 2°; C5-C6-C7-C8 153°; C2-C3-C14-F15 57° | 0.019 |
| 3 | C1-C2-C3-N4 17°; C2-C3-N4-C5 66°; C3-N4-C5-C6 153°; C5-C6-C7-C8 -163°; C2-C3-C14-F15 61° | 0.037 |
| 4 | C1-C2-C3-N4 126°; C2-C3-N4-C5 -161°; C3-N4-C5-C6 -150°; C5-C6-C7-C8 -159°; C2-C3-C14-F15 -62° | 0.049 |
| 5 | C1-C2-C3-N4 -118°; C2-C3-N4-C5 -160°; C3-N4-C5-C6 -156°; C5-C6-C7-C8 -20°; C2-C3-C14-F15 -65° | 0.070 |

## C=C[C@@H](N/C=C\c1ccc(F)cc1)C(F)(F)F

| conformer | shape | relative energy (eV) |
| --- | --- | --- |
| 1 | C1-C2-C3-N4 4°; C2-C3-N4-C5 -80°; C3-N4-C5-C6 151°; C5-C6-C7-C8 -144°; C2-C3-C14-F15 171° | 0.000 |
| 2 | C1-C2-C3-N4 12°; C2-C3-N4-C5 -159°; C3-N4-C5-C6 -156°; C5-C6-C7-C8 144°; C2-C3-C14-F15 175° | 0.012 |
| 3 | C1-C2-C3-N4 118°; C2-C3-N4-C5 -73°; C3-N4-C5-C6 153°; C5-C6-C7-C8 35°; C2-C3-C14-F15 -66° | 0.044 |
| 4 | C1-C2-C3-N4 16°; C2-C3-N4-C5 66°; C3-N4-C5-C6 154°; C5-C6-C7-C8 38°; C2-C3-C14-F15 -59° | 0.056 |